## Effects of one substituent (calculated, isolated molecules, 298.15 K, ±0.5 kcal/mol)

### Bond dissociation enthalpy

substituent: molecule | product | bond dissociation enthalpy (kcal/mol)
4-cyanophenyl: N#Cc1ccc(CPB(O)O)cc1 | N#Cc1ccc([CH]PB(O)O)cc1 + [H] | 83.0
isopropenyl: C=C(C)CPB(O)O | C=C(C)[CH]PB(O)O + [H] | 84.7
trimethylsilyl: C[Si](C)(C)CPB(O)O | C[Si](C)(C)[CH]PB(O)O + [H] | 92.8
fluoromethyl: OB(O)PCCF | OB(O)P[CH]CF + [H] | 95.2
fluoro: OB(O)PCF | OB(O)P[CH]F + [H] | 96.4
H: CPB(O)O | [CH2]PB(O)O + [H] | 96.6

### Deprotonation enthalpy

substituent: molecule | product | deprotonation enthalpy (kcal/mol)
nitro: CC(CC1CC1)C[N+](=O)[O-] | CC([CH-][N+](=O)[O-])CC1CC1 | 354.6
formyl: CC(CC=O)CC1CC1 | CC([CH-]C=O)CC1CC1 | 361.9
acetyl: CC(=O)CC(C)CC1CC1 | CC(=O)[CH-]C(C)CC1CC1 | 364.2
methylsulfonyl: CC(CC1CC1)CS(C)(=O)=O | CC([CH-]S(C)(=O)=O)CC1CC1 | 366.7
carboxy: CC(CC(=O)O)CC1CC1 | CC([CH-]C(=O)O)CC1CC1 | 367.1
methoxycarbonyl: COC(=O)CC(C)CC1CC1 | COC(=O)[CH-]C(C)CC1CC1 | 369.9
carbamoyl: CC(CC(N)=O)CC1CC1 | CC([CH-]C(N)=O)CC1CC1 | 372.7
cyano: CC(CC#N)CC1CC1 | CC([CH-]C#N)CC1CC1 | 373.6

### Proton affinity

substituent: molecule | product | proton affinity (kcal/mol)
H: COCOCc1cccs1 | COC[OH+]Cc1cccs1 | 198.1
tert-butyl: CC(C)(C)COCOCc1cccs1 | CC(C)(C)COC[OH+]Cc1cccs1 | 199.6
chloromethyl: ClCCOCOCc1cccs1 | ClCCOC[OH+]Cc1cccs1 | 204.1
vinyl: C=CCOCOCc1cccs1 | C=CCOC[OH+]Cc1cccs1 | 204.3
phenoxy: c1ccc(OCOCOCc2cccs2)cc1 | c1ccc(OCOC[OH+]Cc2cccs2)cc1 | 206.2
acetoxy: CC(=O)OCOCOCc1cccs1 | CC(=O)OCOC[OH+]Cc1cccs1 | 210.0